# Conformers, calculated (isolated molecules, atoms numbered as in the SMILES, hydrogens last, ±0.4 kJ/mol)

## CS(=O)(=O)[C@@H]1CCC(=O)[C@H]([N+](=O)[O-])C1

conformer,shape,energy above the lowest (kJ/mol)
1,C1-S2-C5-C6 66°; C8-C10-N11-O12 90°,0.0
2,C1-S2-C5-C6 -173°; C8-C10-N11-O12 88°,0.8
3,C1-S2-C5-C6 -63°; C8-C10-N11-O12 90°,2.1
4,C1-S2-C5-C6 -180°; C8-C10-N11-O12 95°,8.8
5,C1-S2-C5-C6 -71°; C8-C10-N11-O12 99°,12.1

## CS(=O)(=O)C1CCC(=O)CC1

conformer,shape,energy above the lowest (kJ/mol)
1,C1-S2-C5-C6 175°,0.0
2,C1-S2-C5-C6 64°,0.1
3,C1-S2-C5-C6 58°,8.0
4,C1-S2-C5-C6 58°,13.5

## CS[C@@H]1C[C@@H](C(C)C)CCC1=O

conformer,shape,energy above the lowest (kJ/mol)
1,C1-S2-C3-C4 -171°; C4-C5-C6-C7 -59°,0.0
2,C1-S2-C3-C4 -77°; C4-C5-C6-C7 -68°,10.7
3,C1-S2-C3-C4 -77°; C4-C5-C6-C7 -58°,10.9
4,C1-S2-C3-C4 -170°; C4-C5-C6-C7 73°,13.3
5,C1-S2-C3-C4 -169°; C4-C5-C6-C7 -59°,13.3

## CS[C@@H]1C[C@H](C(C)C)CCC1=O

conformer,shape,energy above the lowest (kJ/mol)
1,C1-S2-C3-C4 -172°; C4-C5-C6-C7 -57°,0.0
2,C1-S2-C3-C4 -172°; C4-C5-C6-C7 -66°,0.1
3,C1-S2-C3-C4 62°; C4-C5-C6-C7 69°,2.1
4,C1-S2-C3-C4 63°; C4-C5-C6-C7 -180°,2.2
5,C1-S2-C3-C4 -170°; C4-C5-C6-C7 59°,2.2

## CS[C@@H]1C[C@H](C(F)(F)F)CCC1=O

conformer,shape,energy above the lowest (kJ/mol)
1,C1-S2-C3-C4 -172°; C4-C5-C6-F7 -62°,0.0
2,C1-S2-C3-C4 63°; C4-C5-C6-F7 59°,1.4
3,C1-S2-C3-C4 -171°; C4-C5-C6-F7 61°,2.6
4,C1-S2-C3-C4 -68°; C4-C5-C6-F7 -62°,2.6
5,C1-S2-C3-C4 -164°; C4-C5-C6-F7 173°,12.6

## CS[C@@H]1C[C@@H](CO)CCC1=O

conformer,shape,energy above the lowest (kJ/mol)
1,C1-S2-C3-C4 -169°; C4-C5-C6-O7 61°; C5-C6-O7-H21 -180°,0.0
2,C1-S2-C3-C4 -171°; C4-C5-C6-O7 -59°; C5-C6-O7-H21 -67°,0.1
3,C1-S2-C3-C4 -171°; C4-C5-C6-O7 60°; C5-C6-O7-H21 74°,1.7
4,C1-S2-C3-C4 -70°; C4-C5-C6-O7 -61°; C5-C6-O7-H21 -179°,10.0
5,C1-S2-C3-C4 -78°; C4-C5-C6-O7 -176°; C5-C6-O7-H21 180°,11.1